**Bonds broken and formed, computed (isolated molecules, 298.15 K, bond dissociation enthalpies in kJ/mol, ±2 kJ/mol)**

O=C(O)CCS(=O)(=O)O + CCl -> CCS(=O)(=O)O + O=C(O)CCl; broken C-C in O=C(O)CCS(=O)(=O)O 385.1, C-Cl in CCl 349.7; formed C-C in CCS(=O)(=O)O 392.3, C-Cl in O=C(O)CCl 317.5; ΔH 734.8 - 709.8 = 25.0 kJ/mol

CC(=O)N1CC(CN)CC1=O + F -> CC(=O)N1CC(F)CC1=O + CN; broken C-C in CC(=O)N1CC(CN)CC1=O 339.3, F-H in F 570.3; formed C-F in CC(=O)N1CC(F)CC1=O 468.9, C-H in CN 387.8; ΔH 909.6 - 856.7 = 52.9 kJ/mol